# Bonds broken and formed, computed (isolated molecules, 298.15 K, bond dissociation enthalpies in kcal/mol, machine-learned potential, ±0.5 kcal/mol)

C#CCC=CCS + hydrogen chloride (Cl) → chloroacetylene (C#CCl) + CC=CCS: ΔH 16.1 kcal/mol
  broken: C-C in C#CCC=CCS 109.7, Cl-H in hydrogen chloride (Cl) 103.0
  formed: C-Cl in chloroacetylene (C#CCl) 109.6, C-H in CC=CCS 87.0